## Computed geometry (gas phase, Å, at the energy minimum)

10
C2H5FS2
H -0.42 2.48 -0.33
F -1.95 1.18 -0.14
S 0.36 0.43 -1.16
C 0.17 -1.16 -0.34
H 2.13 -1.04 0.96
S 0.87 -1.30 1.32
H 0.61 -1.90 -1.01
C -0.59 1.44 -0.05
H -0.28 1.26 0.98
H -0.89 -1.39 -0.24
SMILES: FCSCS

16
C6H7FOS
H -1.83 2.63 -1.38
C -1.38 1.66 -1.25
H 0.35 -0.88 3.25
H -0.68 -1.53 -1.17
C 0.53 -0.99 2.18
H 1.91 -0.93 -0.35
S 1.68 0.28 1.71
H -0.40 -0.88 1.62
C 1.60 0.08 -0.10
F 1.01 -2.26 1.93
O -0.12 1.66 -0.75
H -2.76 0.11 -1.91
C 0.27 0.35 -0.67
C -1.80 0.40 -1.50
C -0.72 -0.46 -1.12
H 2.34 0.77 -0.49
SMILES: FCSCc1ccco1

16
C6H7FS2
C -1.49 -0.23 -1.92
C 1.17 0.57 0.29
S -1.55 -1.75 -1.00
H 0.12 1.90 3.19
C 0.10 -1.69 -0.23
H 0.16 -2.60 0.37
F -0.59 -0.29 -2.97
H 1.77 0.59 -0.61
C 1.17 1.59 1.28
H -1.18 0.59 -1.27
S -0.47 -0.20 2.09
H -2.49 -0.06 -2.31
C 0.34 -0.47 0.59
C 0.32 1.31 2.31
H 0.85 -1.75 -1.01
H 1.76 2.50 1.22
SMILES: FCSCc1cccs1